# Computed bond strengths (isolated molecules, 298.15 K, ±0.02 eV)

## C=CCCC(=O)C=CC(=C)C

bond: radicals formed, bond dissociation enthalpy (eV)
C-C: allyl radical ([CH2]C=C) + [CH2]C(=O)C=CC(=C)C, 3.031
C-C: [CH2]CC=C + C=C(C)C=C[C]=O, 3.633
C-H: C=C[CH]CC(=O)C=CC(=C)C + hydrogen atom ([H]), 3.705
C-C: C=[C]C=CC(=O)CCC=C + methyl radical ([CH3]), 3.879
C-H: [CH2]C(=C)C=CC(=O)CCC=C + hydrogen atom ([H]), 3.952
C-H: C=CC[CH]C(=O)C=CC(=C)C + hydrogen atom ([H]), 3.981
C-C: C=CCC[C]=O + [CH]=CC(=C)C, 4.211
C-C: vinyl radical ([CH]=C) + [CH2]CC(=O)C=CC(=C)C, 4.346
C-H: C=CCCC(=O)C=[C]C(=C)C + hydrogen atom ([H]), 4.440
C-H: C=[C]CCC(=O)C=CC(=C)C + hydrogen atom ([H]), 4.670
C-H: C=CCCC(=O)[C]=CC(=C)C + hydrogen atom ([H]), 4.750
C-H: [CH]=CCCC(=O)C=CC(=C)C + hydrogen atom ([H]), 4.800
C-H: [CH]=C(C)C=CC(=O)CCC=C + hydrogen atom ([H]), 4.888
C-C: [CH]=CC(=O)CCC=C + C=[C]C, 4.968

## CC#CC=CC(=O)CC1CO1

C-C: CC#CC=C[C]=O + [CH2]C1CO1, 3.498
C-H: [CH2]C#CC=CC(=O)CC1CO1 + hydrogen atom ([H]), 3.761
C-C: [CH2]C(=O)C=CC#CC + [CH]1CO1, 3.873
C-H: CC#CC=CC(=O)[CH]C1CO1 + hydrogen atom ([H]), 3.896
C-C: [CH]=CC#CC + O=[C]CC1CO1, 4.287
C-H: CC#C[C]=CC(=O)CC1CO1 + hydrogen atom ([H]), 4.294
C-H: CC#CC=CC(=O)C[C]1CO1 + hydrogen atom ([H]), 4.495
C-H: CC#CC=CC(=O)CC1[CH]O1 + hydrogen atom ([H]), 4.507
C-H: CC#CC=[C]C(=O)CC1CO1 + hydrogen atom ([H]), 4.867
C-C: methyl radical ([CH3]) + [C]#CC=CC(=O)CC1CO1, 5.439
C-C: [C]#CC + [CH]=CC(=O)CC1CO1, 5.990

## CC#CCC(=O)C=CCCO

C-C: [CH2]C=CC(=O)CC#CC + [CH2]O, 3.053
C-C: [CH2]C#CC + O=[C]C=CCCO, 3.120
C-H: CC#C[CH]C(=O)C=CCCO + hydrogen atom ([H]), 3.601
C-H: CC#CCC(=O)C=C[CH]CO + hydrogen atom ([H]), 3.677
C-H: [CH2]C#CCC(=O)C=CCCO + hydrogen atom ([H]), 3.951
C-H: CC#CCC(=O)C=CC[CH]O + hydrogen atom ([H]), 4.049
C-O: [CH2]CC=CC(=O)CC#CC + hydroxyl radical ([OH]), 4.162
C-C: CC#CC[C]=O + [CH]=CCCO, 4.253
C-C: [CH]=CC(=O)CC#CC + [CH2]CO, 4.485
O-H: CC#CCC(=O)C=CCC[O] + hydrogen atom ([H]), 4.610
C-H: CC#CCC(=O)C=[C]CCO + hydrogen atom ([H]), 4.622
C-H: CC#CCC(=O)[C]=CCCO + hydrogen atom ([H]), 4.662
C-C: [C]#CC + [CH2]C(=O)C=CCCO, 5.115
C-C: methyl radical ([CH3]) + [C]#CCC(=O)C=CCCO, 5.489

## CC(=O)C=CB(O)O

C-C: methyl radical ([CH3]) + O=[C]C=CB(O)O, 3.538
C-H: [CH2]C(=O)C=CB(O)O + hydrogen atom ([H]), 4.156
C-C: acetyl radical (C[C]=O) + [CH]=CB(O)O, 4.157
C-H: CC(=O)C=[C]B(O)O + hydrogen atom ([H]), 4.553
C-H: CC(=O)[C]=CB(O)O + hydrogen atom ([H]), 4.607
C-B: [CH]=CC(C)=O + O[B]O, 5.115
O-H: CC(=O)C=CB([O])O + hydrogen atom ([H]), 5.166
B-O: CC(=O)C=C[B]O + hydroxyl radical ([OH]), 6.567

## CC(=O)C=CC(=O)CC(N)=O

C-C: [CH2]C(=O)C=CC(C)=O + N[C]=O, 3.518
C-C: CC(=O)C=C[C]=O + [CH2]C(N)=O, 3.540
C-C: methyl radical ([CH3]) + NC(=O)CC(=O)C=C[C]=O, 3.742
C-H: CC(=O)C=CC(=O)[CH]C(N)=O + hydrogen atom ([H]), 3.923
C-C: acetyl radical (C[C]=O) + [CH]=CC(=O)CC(N)=O, 4.075
C-C: [CH]=CC(C)=O + NC(=O)C[C]=O, 4.132
C-H: [CH2]C(=O)C=CC(=O)CC(N)=O + hydrogen atom ([H]), 4.136
C-N: CC(=O)C=CC(=O)C[C]=O + amino radical ([NH2]), 4.383
C-H: CC(=O)C=[C]C(=O)CC(N)=O + hydrogen atom ([H]), 4.703
C-H: CC(=O)[C]=CC(=O)CC(N)=O + hydrogen atom ([H]), 4.764
N-H: CC(=O)C=CC(=O)CC([NH])=O + hydrogen atom ([H]), 4.991

## CC(=O)C=CC(=O)CCF

C-C: CC(=O)C=C[C]=O + [CH2]CF, 3.689
C-C: [CH2]C(=O)C=CC(C)=O + [CH2]F, 3.697
C-C: methyl radical ([CH3]) + O=[C]C=CC(=O)CCF, 3.726
C-H: CC(=O)C=CC(=O)[CH]CF + hydrogen atom ([H]), 4.026
C-C: acetyl radical (C[C]=O) + [CH]=CC(=O)CCF, 4.104
C-C: [CH]=CC(C)=O + O=[C]CCF, 4.129
C-H: [CH2]C(=O)C=CC(=O)CCF + hydrogen atom ([H]), 4.155
C-H: CC(=O)C=CC(=O)C[CH]F + hydrogen atom ([H]), 4.351
C-H: CC(=O)C=[C]C(=O)CCF + hydrogen atom ([H]), 4.725
C-H: CC(=O)[C]=CC(=O)CCF + hydrogen atom ([H]), 4.838
C-F: [CH2]CC(=O)C=CC(C)=O + fluorine atom ([F]), 4.895

## CC(=O)C=CC(=O)Cc1ccc(F)cc1

C-C: CC(=O)C=C[C]=O + [CH2]c1ccc(F)cc1, 3.140
C-H: CC(=O)C=CC(=O)[CH]c1ccc(F)cc1 + hydrogen atom ([H]), 3.567
C-C: methyl radical ([CH3]) + O=[C]C=CC(=O)Cc1ccc(F)cc1, 3.715
C-C: acetyl radical (C[C]=O) + [CH]=CC(=O)Cc1ccc(F)cc1, 4.116
C-C: [CH]=CC(C)=O + O=[C]Cc1ccc(F)cc1, 4.117
C-H: [CH2]C(=O)C=CC(=O)Cc1ccc(F)cc1 + hydrogen atom ([H]), 4.190
C-C: [CH2]C(=O)C=CC(C)=O + Fc1cc[c]cc1, 4.203
C-H: CC(=O)C=[C]C(=O)Cc1ccc(F)cc1 + hydrogen atom ([H]), 4.679
C-H: CC(=O)[C]=CC(=O)Cc1ccc(F)cc1 + hydrogen atom ([H]), 4.717
C-H: CC(=O)C=CC(=O)Cc1[c]cc(F)cc1 + hydrogen atom ([H]), 4.897
C-H: CC(=O)C=CC(=O)Cc1c[c]c(F)cc1 + hydrogen atom ([H]), 4.998
C-F: CC(=O)C=CC(=O)Cc1cc[c]cc1 + fluorine atom ([F]), 5.486

## CC(=O)C=CC(=O)O

C-C: methyl radical ([CH3]) + O=[C]C=CC(=O)O, 3.223
C-C: acetyl radical (C[C]=O) + [CH]=CC(=O)O, 4.128
C-H: [CH2]C(=O)C=CC(=O)O + hydrogen atom ([H]), 4.137
C-C: [CH]=CC(C)=O + O=[C]O, 4.439
C-O: CC(=O)C=C[C]=O + hydroxyl radical ([OH]), 4.737
C-H: CC(=O)[C]=CC(=O)O + hydrogen atom ([H]), 4.748
O-H: CC(=O)C=CC([O])=O + hydrogen atom ([H]), 4.780
C-H: CC(=O)C=[C]C(=O)O + hydrogen atom ([H]), 4.856